Calculated tautomers (isolated molecules, 298.15 K, from a machine-learned potential, ±3 kJ/mol)

| tautomer A | tautomer B | ΔH (A to B) (kJ/mol) | ΔG (A to B) (kJ/mol) |
| --- | --- | --- | --- |
| COC(=O)CN(C)C(=O)Cc1ccccc1 | COC(=O)CN(C)C(O)=Cc1ccccc1 | 85 | 86 |
| COC(=O)CN(C)C(=O)Cc1ccccc1 | COC(O)=CN(C)C(=O)Cc1ccccc1 | 100 | 100 |
| COC(=O)CN(C)C(=O)Cc1ccccc1 | COC(O)=CN(C)C(O)=Cc1ccccc1 | 184 | 185 |
| COCC(=O)N(C)CBr | COC=C(O)N(C)CBr | 79 | 81 |